Geometry, calculated (gas phase, Å, at the energy minimum):

COCC[C@@H](CO)C(C)C, C8H18O2:

28
COCC[C@@H](CO)C(C)C C8H18O2
C -3.2519 -0.3687 -1.1171
O -2.1028 -0.8989 -0.4901
C -1.7071 -0.1150 0.6258
C -0.4643 -0.6983 1.2667
C 0.8627 -0.5871 0.4949
C 0.9788 -1.6093 -0.6393
O 0.2923 -1.2491 -1.8208
C 1.1825 0.8404 0.0284
C 2.5280 0.9020 -0.6875
C 1.1735 1.8264 1.1931
H -4.0884 -0.3209 -0.4155
H -3.5084 -1.0303 -1.9390
H -3.0577 0.6348 -1.5055
H -2.5243 -0.1092 1.3552
H -1.5436 0.9194 0.3041
H -0.3524 -0.2015 2.2320
H -0.6599 -1.7506 1.4862
H 1.6422 -0.8695 1.2153
H 2.0239 -1.7218 -0.9224
H 0.6364 -2.5840 -0.2733
H -0.6401 -1.1755 -1.5786
H 0.4186 1.1415 -0.6931
H 2.7754 1.9331 -0.9409
H 3.3251 0.5176 -0.0466
H 2.5169 0.3251 -1.6095
H 1.8947 1.5227 1.9556
H 0.1974 1.9038 1.6706
H 1.4525 2.8230 0.8513

Rotational constants (GHz): 1.754, 0.873, 0.734

C[C@@H](CC(C)(C)CF)[C@H]1CCS[C@H]1P(C)C, C13H26FPS:

42
C[C@@H](CC(C)(C)CF)[C@H]1CCS[C@H]1P(C)C C13H26FPS
C -0.0054 -2.4982 -0.3464
C -0.0463 -0.9816 -0.1840
C 0.6955 -0.2500 -1.3114
C 2.2342 -0.3268 -1.4201
C 2.6742 0.8650 -2.2771
C 2.7393 -1.6045 -2.0899
C 2.9041 -0.1435 -0.0690
F 2.7719 -1.2806 0.7289
C -1.4996 -0.4776 -0.1427
C -2.3983 -1.2041 0.8583
C -3.7496 -0.5080 0.8319
S -3.4069 1.2684 0.6351
C -1.6552 1.0333 0.1626
P -0.4091 1.7730 1.3427
C -1.1237 3.4579 1.4702
C -0.9223 1.1179 2.9762
H -0.5311 -3.0011 0.4627
H 1.0169 -2.8617 -0.3355
H -0.4690 -2.7969 -1.2900
H 0.4254 -0.7311 0.7704
H 0.4582 0.8116 -1.2212
H 0.2714 -0.5770 -2.2683
H 2.1644 0.8406 -3.2408
H 2.4283 1.8108 -1.7912
H 3.7485 0.8405 -2.4626
H 3.8112 -1.5281 -2.2806
H 2.5762 -2.4879 -1.4812
H 2.2377 -1.7485 -3.0476
H 3.9743 0.0267 -0.1968
H 2.4591 0.6902 0.4758
H -1.9337 -0.6396 -1.1385
H -1.9634 -1.1492 1.8575
H -2.5180 -2.2555 0.6031
H -4.3452 -0.8485 -0.0135
H -4.3191 -0.6598 1.7461
H -1.5090 1.6079 -0.7540
H -2.1685 3.4359 1.7823
H -1.0452 3.9642 0.5084
H -0.5454 4.0268 2.1978
H -2.0070 1.1390 3.0938
H -0.4677 1.7466 3.7423
H -0.5520 0.1035 3.1162

Rotational constants (GHz): 0.642, 0.272, 0.239

Nc1ccc([C@@H]2CC[C@@H](c3ccncc3)C2)cc1, C16H18N2:

36
Nc1ccc([C@@H]2CC[C@@H](c3ccncc3)C2)cc1 C16H18N2
N -2.5297 4.7241 2.8492
C -1.9857 3.5674 2.2808
C -0.6435 3.5274 1.8964
C -0.0906 2.3622 1.3866
C -0.8474 1.1972 1.2433
C -0.2466 -0.0681 0.6964
C 0.9095 -0.6564 1.5118
C 1.4734 -1.7124 0.5702
C 1.4654 -1.0283 -0.8168
C 1.2781 -2.0062 -1.9415
C 0.0693 -2.6759 -2.1337
C -0.0484 -3.5890 -3.1711
N 0.9398 -3.8839 -4.0229
C 2.0933 -3.2418 -3.8361
C 2.3071 -2.3090 -2.8265
C 0.3589 0.0575 -0.7148
C -2.1832 1.2486 1.6335
C -2.7501 2.4102 2.1454
H -2.0753 5.5746 2.5601
H -3.5281 4.7981 2.7473
H -0.0325 4.4152 2.0008
H 0.9525 2.3664 1.0949
H -1.0368 -0.8254 0.6642
H 1.6542 0.1199 1.7067
H 0.5845 -1.0564 2.4715
H 2.4648 -2.0701 0.8443
H 0.8053 -2.5764 0.5521
H 2.4285 -0.5368 -0.9634
H -0.7781 -2.4899 -1.4858
H -0.9819 -4.1140 -3.3300
H 2.8895 -3.4835 -4.5289
H 3.2696 -1.8233 -2.7351
H -0.3983 -0.0493 -1.4905
H 0.8012 1.0462 -0.8374
H -2.7980 0.3627 1.5349
H -3.7906 2.4184 2.4439

Rotational constants (GHz): 1.365, 0.157, 0.152

Nc1ccc([C@@H]2CC[C@H](c3ccncc3)C2)cc1, C16H18N2:

36
Nc1ccc([C@@H]2CC[C@H](c3ccncc3)C2)cc1 C16H18N2
N 2.3538 -4.4851 -2.9622
C 2.0085 -3.4691 -2.0649
C 2.8545 -3.1278 -1.0114
C 2.4736 -2.1609 -0.0882
C 1.2477 -1.5062 -0.1785
C 0.8423 -0.4719 0.8352
C -0.4374 -0.7891 1.6147
C -0.7679 0.5281 2.3179
C -0.2451 1.6538 1.3780
C -1.3264 2.5445 0.8337
C -2.4736 2.0168 0.2392
C -3.4390 2.8750 -0.2654
N -3.3469 4.2087 -0.2258
C -2.2487 4.7093 0.3410
C -1.2277 3.9307 0.8771
C 0.5177 0.9097 0.2566
C 0.4090 -1.8556 -1.2391
C 0.7767 -2.8187 -2.1668
H 3.3458 -4.6193 -3.0664
H 1.9050 -4.4080 -3.8597
H 3.8114 -3.6243 -0.9112
H 3.1481 -1.9122 0.7218
H 1.6591 -0.3626 1.5563
H -1.2258 -1.0544 0.9055
H -0.3184 -1.6265 2.3008
H -0.2392 0.5807 3.2697
H -1.8295 0.6387 2.5332
H 0.4553 2.2824 1.9291
H -2.6216 0.9464 0.1712
H -4.3341 2.4758 -0.7256
H -2.1807 5.7895 0.3714
H -0.3658 4.4065 1.3258
H 1.4020 1.4514 -0.0762
H -0.1344 0.7871 -0.6108
H -0.5523 -1.3694 -1.3501
H 0.1042 -3.0737 -2.9760

Rotational constants (GHz): 1.092, 0.173, 0.161